Geometry (computed, isolated molecules, Å, at the energy minimum)

CC(C)(C)c1c(S)nsc1C=O, C8H11NOS2:

23
C8H11NOS2
H 1.2070 -3.1282 -2.3458
C -0.3956 -1.2371 1.4589
H 2.1581 0.8782 0.4261
H -0.0286 -2.1859 1.0759
H -1.5328 2.4967 -0.2983
C -1.5516 2.0590 -1.2979
C 0.2890 -1.1932 -1.6090
H -0.0534 1.1979 2.4601
O -2.1341 2.6173 -2.2043
C -0.1268 -0.1083 -0.7530
S 1.2447 -2.5959 -1.1196
H 0.0693 2.1341 0.9775
H -1.4300 1.2587 1.3692
H -1.4816 -1.2318 1.3639
C 0.2102 -0.0290 0.7306
H 1.9675 0.0513 1.9767
H 2.2247 -0.8806 0.5044
C -0.8557 0.7771 -1.5342
S -0.9515 0.2172 -3.1496
N -0.0772 -1.1371 -2.8721
C 1.7342 -0.0006 0.9126
C -0.3417 1.2217 1.4094
H -0.1441 -1.1814 2.5186

Rotational constants (GHz): 0.940, 0.665, 0.426

C1CC[C@H]2CC(CN[C@H]3CNCS3)C[C@@H]2C1, C13H24N2S:

40
C13H24N2S
H -3.6566 1.8492 0.3876
H -0.5302 0.4595 -2.9490
C -2.6422 1.9173 0.7976
C -2.6225 1.6888 2.3125
H -2.6176 0.7849 -1.7406
H -1.2712 -1.4612 -0.7598
H 3.1764 0.1295 0.4026
H 0.4034 -3.0220 0.3209
H 0.7755 -0.5368 0.4629
C 0.8605 0.6817 -1.2912
C 3.0394 -2.0308 0.5026
H -0.4038 4.0714 2.3283
H 1.5700 0.8702 -2.1006
N -1.7066 0.9943 0.1720
C 2.7990 -0.6957 -0.2051
H 2.5634 -1.9975 1.4874
S -2.1030 3.6434 0.6149
C 0.7823 -1.6987 -1.3181
C 2.4683 -3.2109 -0.2847
H 2.6184 -4.1365 0.2730
C -0.5202 0.2757 -1.8730
H 4.1062 -2.1824 0.6747
H 1.3520 -1.7187 -2.2578
H 0.7888 1.5856 -0.6868
H 3.0222 -3.3148 -1.2226
H -1.0840 -1.7703 -2.4781
H -2.6282 0.6251 2.5515
N -1.4211 2.3144 2.8451
H -1.5101 2.1417 -1.5285
H 3.3504 -0.6754 -1.1514
H -0.6281 1.8213 2.4493
C 0.9843 -3.0235 -0.6080
H -3.4964 2.1553 2.7674
C 1.3185 -0.5327 -0.4921
C -1.4095 3.6638 2.3435
C -0.6405 -1.2500 -1.6292
C -1.6642 1.0894 -1.2837
H -2.0568 4.2967 2.9461
H 0.6196 -3.8567 -1.2127
H -1.9861 0.0549 0.4332

Rotational constants (GHz): 0.900, 0.233, 0.216

C1CC[C@H]2CC(CN[C@@H]3CNCS3)C[C@@H]2C1, C13H24N2S:

40
C13H24N2S
C 1.5564 -0.3419 1.0075
C -2.1612 0.4356 3.4434
H -4.5314 1.7359 3.0171
H 2.6743 1.1856 -2.8937
C 2.0047 0.6429 -0.1021
C 0.7504 0.3225 2.1158
H 2.3362 -1.0138 -3.9615
H 3.0197 1.0055 0.0595
H -0.2659 -0.2236 -1.1073
C 0.2999 -1.9333 -2.2535
H -0.6234 -2.4887 -2.0758
H -0.1489 -1.7187 0.7804
H 1.1146 -2.6650 -2.2834
H 1.3543 1.5229 -0.1339
S -2.5280 2.5962 1.9678
C 0.7844 -1.4720 0.2748
C 1.4751 -0.3480 -3.8485
H 1.3465 1.1323 2.5645
H 2.4458 -0.7606 1.4817
C 1.7558 0.6266 -2.7031
H -4.4756 1.2625 1.3023
N -3.3013 0.1079 2.6009
H -0.6492 -0.5335 -3.5771
C 0.5660 -0.9407 -1.1375
C 0.2256 -1.1907 -3.5894
H 1.3953 -2.3770 0.2312
H -1.5852 -0.4629 3.6584
C 1.8400 -0.1412 -1.3976
H -0.6758 2.0413 3.3755
H 0.0773 -1.8963 -4.4083
H 0.9426 1.3574 -2.6339
H 0.5659 -0.4086 2.9068
N -0.5426 0.8064 1.6426
H 1.3701 0.1928 -4.7902
H -2.5211 0.8610 4.3812
H -2.9333 -0.3417 1.7692
H 2.6662 -0.8622 -1.4724
H -0.4131 1.4589 0.8808
C -1.3116 1.4679 2.6908
C -3.8994 1.3585 2.2170

Rotational constants (GHz): 0.847, 0.226, 0.215

C1CC[C@@H]2C[C@@H](CN[C@H]3CNCS3)C[C@@H]2C1, C13H24N2S:

40
C13H24N2S
H -1.3631 -0.6040 0.6835
H -2.8592 0.4908 -0.8411
H 1.8310 -4.0883 0.2943
H 1.0931 -1.9651 -0.0594
C -0.9844 1.2694 -1.5723
H -1.8631 1.5763 1.2210
H -1.4454 4.1768 0.3161
H -1.2545 4.1520 -1.4261
C -0.7119 2.3092 -0.4764
C -2.4791 0.9970 -1.7342
H -3.4661 2.7577 0.1423
H 1.6229 -4.5350 1.9858
H -0.1838 1.8983 1.6005
H 1.9270 -2.2699 2.6956
N 3.6073 -4.3558 1.3284
C 2.0750 -2.4326 1.6286
H -0.5866 1.6071 -2.5333
H 0.4461 -0.4424 2.3417
C -0.5071 0.0392 0.4734
C 2.2197 -3.9341 1.3037
C -1.5875 3.5558 -0.5714
H -2.6316 0.3095 -2.5689
C -0.8482 1.5062 0.8286
H 4.1834 -3.4250 -0.4339
C -3.2675 2.2846 -1.9411
H 0.3346 2.6145 -0.5711
C 4.3540 -3.3348 0.6370
H -0.5429 -0.8783 -1.5353
H 3.9267 -4.3999 2.2886
H 0.8387 0.1770 -1.2209
S 3.7323 -1.6983 1.2156
N 0.9462 -1.8800 0.9402
H -4.3273 2.0620 -2.0733
H 1.5440 0.1533 1.0916
H -2.9283 2.7758 -2.8587
H 5.4176 -3.4039 0.8422
C 0.6684 -0.4900 1.2728
C -0.2346 0.0474 -1.0464
C -3.0659 3.2277 -0.7603
H -3.6300 4.1497 -0.9071

Rotational constants (GHz): 1.487, 0.168, 0.163

CN(C)[C@H](Sc1ccoc1)c1nnccc1N, C11H14N4OS:

31
C11H14N4OS
H -0.7636 0.3403 -3.1256
N 0.2605 -2.9125 -0.0034
H 0.5423 1.4550 -3.5810
N 0.0734 1.5076 -1.5517
H -0.4170 3.2631 -2.5584
C -0.4335 0.6228 -0.5057
C 0.1956 0.7707 -2.8094
O -1.3276 -1.2694 3.6306
H 3.4716 -1.8987 0.1674
C -2.5790 -0.9920 3.1670
C -1.1575 0.3567 2.1142
H -1.4650 0.3026 -0.7014
H 2.0140 1.3585 -0.7237
H 0.5658 -0.5348 3.2122
C 2.3999 -1.8136 0.0479
C 1.5838 -2.9307 0.1423
H 2.0067 -3.9069 0.3373
C 1.8003 -0.5879 -0.2044
H -3.3731 -1.5779 3.5900
H 0.9180 -0.0361 -2.7114
N 2.4972 0.5784 -0.3004
C -0.4787 -0.4462 2.9756
N -0.3213 -1.7378 -0.2401
C -2.5418 -0.0056 2.2431
H -1.8292 2.3180 -2.0415
C 0.3897 -0.6198 -0.3289
H -3.3754 0.4170 1.7115
C -0.8189 2.6452 -1.7585
H -0.8912 3.2444 -0.8564
S -0.4375 1.5669 1.0844
H 3.4914 0.5225 -0.4216

Rotational constants (GHz): 0.566, 0.416, 0.297

NC(=O)COC(=S)Cc1ccncc1, C9H10N2O2S:

24
C9H10N2O2S
C -1.0509 0.3785 1.6698
H -0.5127 -2.7112 0.4286
H 1.1370 0.6545 0.1160
H 0.7794 -2.8256 2.5425
N 0.3547 -0.9052 3.1386
S -0.2912 -1.2756 -2.6865
C 1.9479 1.2607 -1.6866
O -0.5018 1.0655 -1.4671
H -2.3825 -1.4733 -0.7983
H 0.5342 1.1375 -3.2714
C -0.8771 -0.2129 -1.6080
H 0.4419 2.6338 -2.3049
H 2.8670 0.6070 -0.0035
C -0.2953 0.2181 2.8266
C -0.4798 -1.8604 1.0953
H -1.5489 1.3174 1.4705
H -2.6145 0.2605 -0.4726
H -0.2067 1.0314 3.5352
C -1.1501 -0.6831 0.7758
N 1.9749 0.8201 -0.4106
C -1.8842 -0.5456 -0.5351
C 0.2490 -1.9207 2.2765
O 2.9345 1.4726 -2.3606
C 0.5752 1.5560 -2.2702

Rotational constants (GHz): 0.897, 0.457, 0.376